Computed isomers of C8H7N3O2 (gas phase, 298.15 K, from a machine-learned potential, ±2 kJ/mol)

isomer                           ΔH relative to the lowest isomer listed (kJ/mol)
COc1ccc(C(=O)N=[N+]=[N-])cc1     0.0
Nc1cc2cccc([N+](=O)[O-])c2[nH]1  46.9
Nc1cccc2cc([N+](=O)[O-])[nH]c12  68.1
N#CCNc1cccc([N+](=O)[O-])c1      138.9